**Computed vibrations of CS[C@H]1CC[C@@H](C#N)O1, C6H9NOS (isolated molecules, harmonic)**

Vibrational wavenumbers, cm⁻¹: 44, 77, 126, 145, 186, 199, 240, 334, 404, 494, 555, 634, 689, 746, 794, 839, 883, 944, 949, 980, 984, 1016, 1060, 1074, 1103, 1184, 1231, 1272, 1310, 1334, 1337, 1345, 1362, 1381, 1474, 1489, 1492, 1509, 2288, 3051, 3074, 3087, 3095, 3108, 3133, 3144, 3152, 3159
Zero-point energy: 379.9 kJ/mol
Entropy at 298.15 K (vibrations below 60 cm^-1 counted as 60): 403.4 J/(mol K)
Rotational constants (GHz): 1.769, 1.382, 0.974